Computed positions (Å), displacements from the relaxed shape (Å), forces (kcal/mol/Å, ±0.2) and work on the way back, half of force times distance (kcal/mol), distorted molecules. Atoms in the order of the SMILES, hydrogens last

CC#C/C(C)=C\[N+](=O)[O-]

atom,x (Å),y (Å),z (Å),dx (Å),dy (Å),dz (Å),Fx (kcal/mol/Å),Fy (kcal/mol/Å),Fz (kcal/mol/Å),work (kcal/mol)
C1,-1.134,-2.571,-1.500,0.086,-0.120,0.062,-101.7,387.0,14.6,27.1
C2,-0.458,-1.268,-0.766,0.157,0.120,0.004,-49.0,-113.6,-44.7,10.8
C3,-0.013,-0.373,-0.105,0.130,0.084,0.057,-136.0,-209.5,-194.4,23.2
C4,0.508,0.445,0.594,0.029,-0.074,-0.068,137.8,291.9,219.7,16.3
C5,1.118,-0.099,1.853,-0.108,-0.086,-0.001,430.3,300.0,-274.1,36.0
C6,0.458,1.854,0.447,0.008,0.010,-0.013,61.4,-37.3,87.7,0.5
N7,-0.246,2.331,-0.642,-0.017,-0.170,-0.008,122.2,285.7,185.7,26.1
O8,-0.668,1.802,-1.482,0.141,-0.032,-0.006,-135.9,-218.0,-247.6,5.4
O9,-0.249,3.632,-0.674,-0.084,-0.096,-0.045,4.9,-16.0,28.5,0.1
H10,-1.618,-2.030,-2.378,-0.041,0.031,0.134,25.3,-20.2,7.5,0.3
H11,-0.559,-3.164,-1.750,-0.062,0.076,0.008,228.1,-236.3,-91.7,16.4
H12,-1.953,-2.811,-1.083,0.110,0.077,-0.054,-120.9,-53.6,93.6,11.2
H13,2.158,-0.622,1.537,0.154,0.078,0.013,-62.6,10.3,20.0,4.3
H14,1.588,0.768,2.555,-0.092,-0.023,0.126,-29.1,-35.6,-40.1,0.8
H15,0.611,-0.499,2.341,0.066,0.073,-0.153,-321.0,-274.2,298.5,43.4
H16,1.070,2.666,1.221,0.137,0.111,0.112,-53.7,-60.2,-63.2,10.6

Sum of the work: 232.4 kcal/mol. Energy above the relaxed shape: 200.4 kcal/mol

C=C(C)C/C(O)=C\CC(=O)O

atom,x (Å),y (Å),z (Å),dx (Å),dy (Å),dz (Å),Fx (kcal/mol/Å),Fy (kcal/mol/Å),Fz (kcal/mol/Å),work (kcal/mol)
C1,1.481,-2.327,-1.130,0.122,0.274,0.122,-17.5,-289.0,-108.7,47.3
C2,0.579,-1.545,-1.002,0.000,0.000,0.000,-125.9,187.4,47.2,0.0
C3,-0.898,-1.544,-1.249,0.000,0.000,0.000,4.3,-9.5,-3.3,0.0
C4,1.151,-0.292,-0.385,0.000,0.000,0.000,-13.1,34.3,11.2,0.0
C5,0.747,-0.185,1.060,0.000,0.000,0.000,0.5,2.6,-0.5,0.0
O6,1.006,-1.299,1.809,0.000,0.000,0.000,0.0,-0.4,0.1,0.0
C7,0.197,0.872,1.661,0.000,0.000,0.000,-0.6,0.3,0.4,0.0
C8,-0.102,2.178,0.999,0.000,0.000,0.000,0.4,-0.2,0.5,0.0
C9,-1.494,2.268,0.418,0.000,0.000,0.000,1.0,0.8,0.7,0.0
O10,-2.183,1.345,0.074,0.000,0.000,0.000,-0.7,-0.7,-0.5,0.0
O11,-1.883,3.554,0.279,0.000,0.000,0.000,0.1,-0.2,0.0,0.0
H12,2.426,-2.567,-1.074,0.000,0.000,0.000,111.7,5.0,18.7,0.0
H13,0.949,-3.514,-1.662,0.000,0.000,0.000,36.0,66.1,31.1,0.0
H14,-1.441,-1.246,-0.353,0.000,0.000,0.000,2.3,0.2,0.8,0.0
H15,-1.151,-0.811,-2.016,0.000,0.000,0.000,2.2,-0.2,0.6,0.0
H16,-1.244,-2.523,-1.574,0.000,0.000,0.000,1.3,-0.9,-0.2,0.0
H17,2.242,-0.323,-0.444,0.000,0.000,0.000,-2.3,1.3,0.1,0.0
H18,0.802,0.582,-0.931,0.000,0.000,0.000,1.0,3.2,1.1,0.0
H19,1.156,-2.036,1.206,0.000,0.000,0.000,0.0,0.1,1.1,0.0
H20,-0.063,0.768,2.705,0.000,0.000,0.000,-0.1,0.1,0.2,0.0
H21,0.578,2.384,0.170,0.000,0.000,0.000,0.0,-0.1,0.0,0.0
H22,0.023,3.007,1.694,0.000,0.000,0.000,-0.2,-0.2,0.0,0.0
H23,-2.756,3.529,-0.132,0.000,0.000,0.000,-0.4,0.1,-0.2,0.0

Sum of the work: 47.3 kcal/mol. Energy above the relaxed shape: 58.6 kcal/mol

COC(=O)NC(=S)NC(C)C

atom,x (Å),y (Å),z (Å),dx (Å),dy (Å),dz (Å),Fx (kcal/mol/Å),Fy (kcal/mol/Å),Fz (kcal/mol/Å),work (kcal/mol)
C1,2.329,1.312,-3.464,0.092,0.041,0.031,-96.6,-116.9,-48.3,7.6
O2,2.065,1.754,-2.200,-0.029,0.068,-0.068,-3.5,-16.5,102.7,4.0
C3,1.370,0.939,-1.280,0.079,0.034,0.121,-60.6,-74.9,-177.9,14.4
O4,0.691,-0.130,-1.924,-0.031,-0.053,-0.098,77.4,116.0,107.5,9.5
N5,1.275,1.475,-0.075,0.053,0.087,0.049,-167.0,-274.8,-29.8,17.1
C6,0.454,0.867,1.041,-0.042,-0.008,0.088,36.4,-18.1,-36.2,2.3
S7,0.617,1.735,2.481,0.031,0.058,0.076,-15.8,-27.9,-29.9,2.2
N8,-0.082,-0.413,0.714,0.121,-0.186,0.009,6.8,103.9,-7.9,9.3
C9,-1.019,-0.907,1.710,0.019,-0.011,0.014,-13.4,-11.9,-22.8,0.2
C10,-2.347,-0.190,1.825,0.056,0.039,0.042,-66.5,-35.2,-53.7,3.7
C11,-1.152,-2.324,1.329,-0.010,0.039,0.011,-1.0,-68.7,-40.5,1.6
H12,2.569,0.231,-3.737,-0.081,-0.036,-0.196,18.5,20.7,43.1,5.3
H13,2.995,1.909,-3.912,0.078,-0.077,0.029,49.9,56.2,-33.5,0.7
H14,1.360,1.163,-4.025,0.086,-0.126,-0.028,13.6,32.8,5.5,1.6
H15,1.671,2.199,0.143,-0.074,-0.022,0.052,128.7,228.5,63.5,5.6
H16,-0.242,-0.582,-0.332,-0.076,0.004,-0.090,12.8,8.0,33.2,2.0
H17,-0.481,-0.793,2.585,0.047,-0.005,-0.067,19.5,-0.1,48.8,1.2
H18,-3.115,-0.673,2.526,-0.115,0.026,-0.039,36.1,8.6,-13.6,1.7
H19,-2.933,-0.422,0.732,0.002,-0.093,-0.105,35.9,32.1,62.6,4.7
H20,-2.247,0.848,2.137,0.045,0.021,0.117,-2.6,1.2,-13.4,0.8
H21,-1.632,-2.450,0.312,-0.019,0.026,-0.028,12.1,12.7,17.5,0.2
H22,-1.789,-2.977,1.917,-0.033,-0.087,-0.130,0.0,7.8,15.5,1.3
H23,-0.161,-2.853,1.218,-0.001,-0.021,-0.070,-20.8,16.7,7.3,0.4

Sum of the work: 97.5 kcal/mol. Energy above the relaxed shape: 101.1 kcal/mol

O=C[C@@H](F)/C=C\Cl

atom,x (Å),y (Å),z (Å),dx (Å),dy (Å),dz (Å),Fx (kcal/mol/Å),Fy (kcal/mol/Å),Fz (kcal/mol/Å),work (kcal/mol)
O1,-1.006,1.187,1.687,-0.012,0.013,0.006,25.8,-12.6,-3.1,0.2
C2,0.020,0.537,1.692,-0.002,0.006,0.003,-17.6,-4.8,-1.4,0.0
C3,0.659,-0.116,0.420,0.008,-0.065,-0.013,3.1,95.9,23.0,3.3
F4,1.502,-1.048,0.841,-0.022,0.003,-0.005,29.3,-37.0,11.8,0.4
C5,-0.328,-0.587,-0.493,0.025,0.028,0.013,-32.6,-53.1,7.4,1.1
C6,-0.562,-0.136,-1.699,0.041,0.025,0.031,-43.6,-14.5,-49.4,1.8
Cl7,0.230,1.176,-2.471,0.016,0.003,-0.018,1.7,0.6,1.4,0.0
H8,0.565,0.299,2.638,-0.021,-0.025,0.024,-2.0,4.6,-8.6,0.1
H9,1.223,0.739,-0.055,-0.017,0.009,-0.005,-5.1,-19.1,8.7,0.1
H10,-0.933,-1.459,-0.141,0.003,-0.003,0.014,10.7,19.2,-10.4,0.1
H11,-1.376,-0.622,-2.334,-0.024,-0.023,0.035,30.2,20.9,20.6,0.2

Sum of the work: 7.4 kcal/mol. Energy above the relaxed shape: 7.3 kcal/mol

CS/N=C/C=C\c1ccc(C)cc1

atom,x (Å),y (Å),z (Å),dx (Å),dy (Å),dz (Å),Fx (kcal/mol/Å),Fy (kcal/mol/Å),Fz (kcal/mol/Å),work (kcal/mol)
C1,-1.801,-0.729,5.395,0.050,-0.045,-0.039,-47.9,-3.3,63.2,2.4
S2,-1.043,0.078,4.061,-0.012,-0.027,0.008,28.4,38.2,2.3,0.7
N3,-1.069,-1.149,3.050,0.067,0.022,0.095,-3.2,-65.4,-95.3,5.4
C4,-0.665,-1.107,1.747,-0.039,-0.127,-0.041,24.4,149.0,98.5,12.0
C5,-0.752,-2.060,0.790,-0.094,-0.004,-0.029,39.7,-86.0,-79.7,0.5
C6,-0.130,-2.082,-0.523,0.128,-0.110,-0.057,-53.6,264.4,168.4,22.8
C7,0.078,-0.710,-1.282,-0.108,0.063,-0.095,90.5,-122.8,2.9,8.9
C8,1.274,-0.831,-2.172,0.051,0.052,-0.053,-88.3,-70.6,78.5,6.2
C9,1.690,0.270,-2.720,0.018,0.045,0.103,117.8,-11.0,-149.5,6.9
C10,1.060,1.444,-2.780,-0.031,-0.035,-0.142,-78.2,80.3,144.8,10.5
C11,1.605,2.645,-3.366,0.021,-0.039,0.021,-37.6,57.6,18.8,1.3
C12,0.027,1.696,-1.704,-0.009,0.113,0.027,173.3,-363.7,-71.3,22.3
C13,-0.480,0.473,-1.002,-0.065,-0.007,0.019,117.6,82.2,-117.6,5.2
H14,-1.313,-1.658,5.791,-0.008,-0.086,0.051,-6.4,19.4,-18.2,1.3
H15,-2.861,-0.924,5.069,0.013,0.016,-0.102,24.8,-5.1,12.1,0.5
H16,-1.906,-0.024,6.313,-0.053,-0.065,0.068,9.1,-19.6,-38.9,0.9
H17,-0.149,-0.056,1.507,-0.009,-0.012,-0.005,-23.1,-52.4,-2.0,-0.4
H18,-1.079,-3.034,1.175,-0.085,-0.024,-0.028,-0.7,4.8,-5.8,-0.1
H19,-0.231,-2.829,-1.039,0.009,0.062,0.001,-14.9,-187.1,-124.7,5.9
H20,1.707,-1.832,-2.351,0.021,0.015,-0.068,-5.1,20.3,6.1,0.1
H21,2.549,0.102,-3.611,0.069,-0.013,-0.076,-42.7,15.3,58.6,3.8
H22,0.734,3.252,-3.655,-0.020,-0.053,0.065,13.4,2.0,-9.4,0.5
H23,2.262,3.328,-2.806,0.039,0.028,-0.051,-9.1,-14.4,16.1,0.8
H24,2.184,2.394,-4.146,0.021,0.003,0.115,40.8,-15.8,-77.8,4.1
H25,-0.431,2.437,-1.624,0.022,-0.103,-0.031,-154.5,271.1,27.7,16.1
H26,-1.240,0.601,-0.438,0.024,0.020,-0.079,-114.6,12.4,92.2,4.9

Sum of the work: 143.3 kcal/mol. Energy above the relaxed shape: 138.2 kcal/mol